**Effects of one substituent (computed, gas phase, 298.15 K, machine-learned potential, ±0.5 kcal/mol)**

Addition of hydrogen cyanide to the carbonyl group with C#N

substituent,molecule,product,reaction enthalpy (kcal/mol)
H,COC(=O)CC=O,COC(=O)CC(O)C#N,-16.5
tert-butyl,COC(=O)CC(=O)C(C)(C)C,COC(=O)CC(O)(C#N)C(C)(C)C,-14.7
benzyl,COC(=O)CC(=O)Cc1ccccc1,COC(=O)CC(O)(C#N)Cc1ccccc1,-13.9
hydroxymethyl,COC(=O)CC(=O)CO,COC(=O)CC(O)(C#N)CO,-13.4
phenyl,COC(=O)CC(=O)c1ccccc1,COC(=O)CC(O)(C#N)c1ccccc1,-11.1
isopropenyl,C=C(C)C(=O)CC(=O)OC,C=C(C)C(O)(C#N)CC(=O)OC,-10.7

Bond dissociation enthalpy

substituent,molecule,product,bond dissociation enthalpy (kcal/mol)
propynyl,CC#CCSSCBr,CC#CCSS[CH]Br + [H],94.1
methylthio,CSCSSCBr,CSCSS[CH]Br + [H],94.2
bromo,BrCSSCBr,Br[CH]SSCBr + [H],94.2
chloromethyl,ClCCSSCBr,ClCCSS[CH]Br + [H],94.3
acetoxy,CC(=O)OCSSCBr,CC(=O)OCSS[CH]Br + [H],94.3
H,CSSCBr,CSS[CH]Br + [H],94.4
cyanomethyl,N#CCCSSCBr,N#CCCSS[CH]Br + [H],95.0

Deprotonation enthalpy

substituent,molecule,product,deprotonation enthalpy (kcal/mol)
acetamido,CC(=O)NCCOS(C)(=O)=O,[CH2-]S(=O)(=O)OCCNC(C)=O,353.3
trifluoromethoxy,CS(=O)(=O)OCCOC(F)(F)F,[CH2-]S(=O)(=O)OCCOC(F)(F)F,355.7
mercapto,CS(=O)(=O)OCCS,[CH2-]S(=O)(=O)OCCS,358.2
acetoxy,CC(=O)OCCOS(C)(=O)=O,[CH2-]S(=O)(=O)OCCOC(C)=O,359.6
dimethylphosphino,CP(C)CCOS(C)(=O)=O,[CH2-]S(=O)(=O)OCCP(C)C,359.7
2-thienyl,CS(=O)(=O)OCCc1cccs1,[CH2-]S(=O)(=O)OCCc1cccs1,360.3
propargyl,C#CCCCOS(C)(=O)=O,C#CCCCOS([CH2-])(=O)=O,361.1
cyclobutyl,CS(=O)(=O)OCCC1CCC1,[CH2-]S(=O)(=O)OCCC1CCC1,362.3